Computed enthalpies of homolysis (gas phase, 298.15 K, machine-learned potential, ±0.02 eV):

CN(C)c1ccc2ccc(C(=O)O)cc2n1:

bond	radicals formed	enthalpy of homolysis (eV)
C-N	methyl radical, [CH3] + C[N]c1ccc2ccc(C(=O)O)cc2n1	3.252
C-H	[CH2]N(C)c1ccc2ccc(C(=O)O)cc2n1 + hydrogen atom, [H]	3.935
C-N	C[N]C + O=C(O)c1ccc2cc[c]nc2c1	4.190
C-C	CN(C)c1ccc2cc[c]cc2n1 + O=[C]O	4.630
O-H	CN(C)c1ccc2ccc(C([O])=O)cc2n1 + hydrogen atom, [H]	4.733
C-O	CN(C)c1ccc2ccc([C]=O)cc2n1 + hydroxyl radical, [OH]	4.734
C-H	CN(C)c1[c]cc2ccc(C(=O)O)cc2n1 + hydrogen atom, [H]	4.791
C-H	CN(C)c1c[c]c2ccc(C(=O)O)cc2n1 + hydrogen atom, [H]	4.875
C-H	CN(C)c1ccc2[c]cc(C(=O)O)cc2n1 + hydrogen atom, [H]	4.894
C-H	CN(C)c1ccc2c[c]c(C(=O)O)cc2n1 + hydrogen atom, [H]	4.974
C-H	CN(C)c1ccc2ccc(C(=O)O)[c]c2n1 + hydrogen atom, [H]	5.016

[C-]#[N+]CCC#N:

bond	radicals formed	enthalpy of homolysis (eV)
C-C	[C-]#[N+][CH2] + [CH2]C#N	3.275
C-H	[C-]#[N+][CH]CC#N + hydrogen atom, [H]	4.106
C-H	[C-]#[N+]C[CH]C#N + hydrogen atom, [H]	4.118
C-C	[C-]#[N+]C[CH2] + [C]#N	5.180

C=CC([SiH3])NC=CCC#N:

bond	radicals formed	enthalpy of homolysis (eV)
C-N	C=C[CH][SiH3] + N#CCC=C[NH]	2.312
C-Si	C=C[CH]NC=CCC#N + [SiH3]	2.672
C-H	C=CC([SiH3])NC=C[CH]C#N + hydrogen atom, [H]	3.276
C-H	C=C[C]([SiH3])NC=CCC#N + hydrogen atom, [H]	3.438
N-H	C=CC([SiH3])[N]C=CCC#N + hydrogen atom, [H]	3.607
C-C	vinyl radical, [CH]=C + N#CCC=CN[CH][SiH3]	3.742
Si-H	C=CC([SiH2])NC=CCC#N + hydrogen atom, [H]	4.019
C-C	[CH]=CNC([SiH3])C=C + [CH2]C#N	4.163
C-N	C=CC([NH])[SiH3] + [CH]=CCC#N	4.238
C-C	[CH2]C=CNC([SiH3])C=C + [C]#N	4.498
C-H	C=CC([SiH3])N[C]=CCC#N + hydrogen atom, [H]	4.662
C-H	C=[C]C([SiH3])NC=CCC#N + hydrogen atom, [H]	4.678
C-H	[CH]=CC([SiH3])NC=CCC#N + hydrogen atom, [H]	4.861
C-H	C=CC([SiH3])NC=[C]CC#N + hydrogen atom, [H]	4.879

CN(C)c1cnc(S)nc1:

bond	radicals formed	enthalpy of homolysis (eV)
C-N	methyl radical, [CH3] + C[N]c1cnc(S)nc1	3.007
S-H	CN(C)c1cnc([S])nc1 + hydrogen atom, [H]	3.744
C-S	CN(C)c1cn[c]nc1 + sulfanyl radical, [SH]	3.786
C-H	[CH2]N(C)c1cnc(S)nc1 + hydrogen atom, [H]	3.935
C-N	C[N]C + Sc1nc[c]cn1	4.163
C-H	CN(C)c1[c]nc(S)nc1 + hydrogen atom, [H]	4.528

FCSCc1ccccc1:

bond	radicals formed	enthalpy of homolysis (eV)
C-S	FC[S] + benzyl radical, [CH2]c1ccccc1	2.736
C-S	[CH2]F + [S]Cc1ccccc1	3.349
C-H	FCS[CH]c1ccccc1 + hydrogen atom, [H]	3.720
C-H	F[CH]SCc1ccccc1 + hydrogen atom, [H]	4.192
C-C	[CH2]SCF + phenyl radical, [c]1ccccc1	4.248
C-F	fluorine atom, [F] + [CH2]SCc1ccccc1	4.583
C-H	FCSCc1c[c]ccc1 + hydrogen atom, [H]	4.888
C-H	FCSCc1cc[c]cc1 + hydrogen atom, [H]	4.900
C-H	FCSCc1[c]cccc1 + hydrogen atom, [H]	4.904

C#Cc1ccncc1F:

bond	radicals formed	enthalpy of homolysis (eV)
C-H	C#Cc1ccn[c]c1F + hydrogen atom, [H]	4.700
C-H	C#Cc1c[c]ncc1F + hydrogen atom, [H]	4.716
C-H	C#Cc1[c]cncc1F + hydrogen atom, [H]	4.962
C-F	C#Cc1[c]cncc1 + fluorine atom, [F]	5.442
C-H	[C]#Cc1ccncc1F + hydrogen atom, [H]	5.816
C-C	[C]#C + Fc1[c]ccnc1	6.061

COC(=O)c1cccc(S(=O)(=O)NCCO)c1:

bond	radicals formed	enthalpy of homolysis (eV)
N-S	COC(=O)c1cccc([S](=O)=O)c1 + [NH]CCO	3.227
C-C	[CH2]NS(=O)(=O)c1cccc(C(=O)OC)c1 + [CH2]O	3.635
C-S	COC(=O)c1c[c]ccc1 + O=[S](=O)NCCO	3.678
C-O	methyl radical, [CH3] + [O]C(=O)c1cccc(S(=O)(=O)NCCO)c1	3.840
C-N	COC(=O)c1cccc(S([NH])(=O)=O)c1 + [CH2]CO	3.973
C-H	COC(=O)c1cccc(S(=O)(=O)NC[CH]O)c1 + hydrogen atom, [H]	4.054
C-H	COC(=O)c1cccc(S(=O)(=O)N[CH]CO)c1 + hydrogen atom, [H]	4.134
C-O	[CH2]CNS(=O)(=O)c1cccc(C(=O)OC)c1 + hydroxyl radical, [OH]	4.165
C-H	[CH2]OC(=O)c1cccc(S(=O)(=O)NCCO)c1 + hydrogen atom, [H]	4.314
C-O	methoxy radical, C[O] + O=[C]c1cccc(S(=O)(=O)NCCO)c1	4.400
N-H	COC(=O)c1cccc(S(=O)(=O)[N]CCO)c1 + hydrogen atom, [H]	4.412
O-H	COC(=O)c1cccc(S(=O)(=O)NCC[O])c1 + hydrogen atom, [H]	4.611
C-C	CO[C]=O + O=S(=O)(NCCO)c1c[c]ccc1	4.671
C-H	COC(=O)c1c[c]cc(S(=O)(=O)NCCO)c1 + hydrogen atom, [H]	4.919
C-H	COC(=O)c1[c]ccc(S(=O)(=O)NCCO)c1 + hydrogen atom, [H]	4.954
C-H	COC(=O)c1cc[c]c(S(=O)(=O)NCCO)c1 + hydrogen atom, [H]	4.962
C-H	COC(=O)c1[c]c(S(=O)(=O)NCCO)ccc1 + hydrogen atom, [H]	4.995

COC(Cc1ccco1)=NCc1cccs1:

bond	radicals formed	enthalpy of homolysis (eV)
C-N	COC(=[N])Cc1ccco1 + [CH2]c1cccs1	2.876
C-O	methyl radical, [CH3] + [O]C(Cc1ccco1)=NCc1cccs1	3.126
C-H	COC(Cc1ccco1)=N[CH]c1cccs1 + hydrogen atom, [H]	3.375
C-C	CO[C]=NCc1cccs1 + [CH2]c1ccco1	3.436
C-H	COC([CH]c1ccco1)=NCc1cccs1 + hydrogen atom, [H]	3.509
C-C	[CH2]N=C(Cc1ccco1)OC + [c]1cccs1	4.224
C-O	methoxy radical, C[O] + [C](Cc1ccco1)=NCc1cccs1	4.241
C-H	[CH2]OC(Cc1ccco1)=NCc1cccs1 + hydrogen atom, [H]	4.307
C-C	[CH2]C(=NCc1cccs1)OC + [c]1ccco1	4.586
C-H	COC(Cc1ccco1)=NCc1c[c]cs1 + hydrogen atom, [H]	4.991
C-H	COC(Cc1ccco1)=NCc1[c]ccs1 + hydrogen atom, [H]	5.012
C-H	COC(Cc1ccco1)=NCc1cc[c]s1 + hydrogen atom, [H]	5.093
C-H	COC(Cc1c[c]co1)=NCc1cccs1 + hydrogen atom, [H]	5.198
C-H	COC(Cc1cc[c]o1)=NCc1cccs1 + hydrogen atom, [H]	5.198
C-H	COC(Cc1[c]cco1)=NCc1cccs1 + hydrogen atom, [H]	5.208